**Tautomers (calculated, gas phase, 298.15 K, ±0.4 kcal/mol)**

tautomer A,tautomer B,ΔH (A to B) (kcal/mol),ΔG (A to B) (kcal/mol),B at equilibrium (%)
CSCOC(O)=CC#N,CSCOC(=O)CC#N,-16.6,-16.8,>99
CSCOC(=O)C=C(O)OO,CSCOC(=O)CC(=O)OO,-13.5,-13.4,>99
CSCOC(O)=CC(=O)OO,CSCOC(=O)CC(=O)OO,-9.7,-10.4,>99
CSCOC(O)=CC(C)(C)C,CSCOC(=O)CC(C)(C)C,-27.9,-27.5,>99
CSCOC(=O)C=CO,CSCOC(=O)CC=O,3.1,2.2,2
CSCOC(O)=CCN,CSCOC(=O)CCN,-20.3,-21.0,>99
CSCOC(O)=CCO,CSCOC(=O)CCO,-26.3,-26.4,>99
CSCOC(O)=CCc1ccccc1,CSCOC(=O)CCc1ccccc1,-27.3,-26.5,>99
CSCOC(O)C=N,CSCOC(=O)CN,-19.6,-20.3,>99
CSCOC(O)=CN,CSCOC(=O)CN,-24.0,-24.5,>99
CSCOC(O)=CN[N+](=O)[O-],CSCOC(=O)CN[N+](=O)[O-],-25.5,-24.8,>99
CSCOC(O)=CO,CSCOC(=O)CO,-26.1,-26.8,>99
CSCOC(O)C=O,CSCOC(=O)CO,-18.3,-18.2,>99
CSCOC(O)=COP(=O)(O)O,CSCOC(=O)COP(=O)(O)O,-27.7,-26.6,>99
CSC=C(O)OCSC,CSCOC(=O)CSC,-21.0,-20.9,>99